# Calculated conformers (gas phase, atoms numbered as in the SMILES, hydrogens last, from a machine-learned potential, ±0.004 eV)

## O=C1[C@H](Cl)CC[C@H]1c1ccccc1

conformer: shape; ΔE (eV)
- 1: C6-C7-C8-C9 10°; 0.000
- 2: C6-C7-C8-C9 -112°; 0.006
- 3: C6-C7-C8-C9 -1°; 0.010
- 4: C6-C7-C8-C9 -69°; 0.029

## O=C1[C@@H](Cl)CC[C@H]1c1ccccc1

- 1: C6-C7-C8-C9 -112°; 0.000
- 2: C6-C7-C8-C9 180°; 0.040
- 3: C6-C7-C8-C9 -74°; 0.070

## O=C1[C@H](Cl)CC[C@H]1c1ccco1

- 1: C6-C7-C8-C9 -132°; 0.000
- 2: C6-C7-C8-C9 126°; 0.005
- 3: C6-C7-C8-C9 -128°; 0.008

## O=C1[C@H](B(O)O)CC[C@H]1F

conformer: shape | ΔE (eV)
- 1: C2-C3-B4-O5 -151°; C3-B4-O5-H12 -179°; C3-B4-O6-H13 -4°; hydrogen bond O6-H···O1 2.03 Å | 0.000
- 2: C2-C3-B4-O5 111°; C3-B4-O5-H12 -177°; C3-B4-O6-H13 177° | 0.300
- 3: C2-C3-B4-O5 -70°; C3-B4-O5-H12 179°; C3-B4-O6-H13 -177° | 0.314

## O=C1[C@H](F)CC[C@H]1C(F)F

conformer: shape; ΔE (eV)
- 1: C6-C7-C8-F9 -62°; 0.000
- 2: C6-C7-C8-F9 51°; 0.006
- 3: C6-C7-C8-F9 -52°; 0.110
- 4: C6-C7-C8-F9 -180°; 0.118
- 5: C6-C7-C8-F9 -63°; 0.149

## O=C1[C@@H](C(F)F)CC[C@H]1F

- 1: C2-C3-C4-F5 -174°; 0.000
- 2: C2-C3-C4-F5 -74°; 0.061
- 3: C2-C3-C4-F5 52°; 0.118